Calculated positions (Å), molecules relaxed and distorted. Atoms in the order of the SMILES, hydrogens last

## O=[N+]([O-])[C@@H]1CC[C@@H]1C1CCC1

Relaxed:
atom x y z
O1 2.449 1.226 -0.578
N2 1.390 1.833 -0.560
O3 0.956 2.514 -1.479
C4 0.510 1.703 0.636
C5 1.089 1.093 1.910
C6 -0.243 0.322 2.074
C7 -0.533 0.557 0.569
C8 -0.130 -0.609 -0.300
C9 -0.311 -0.516 -1.835
C10 -0.741 -1.998 -1.818
C11 -1.060 -1.843 -0.315
H12 0.051 2.678 0.765
H13 1.917 0.432 1.673
H14 1.385 1.787 2.693
H15 -0.177 -0.717 2.390
H16 -0.947 0.849 2.715
H17 -1.540 0.880 0.308
H18 0.893 -0.922 -0.072
H19 0.551 -0.233 -2.434
H20 -1.149 0.137 -2.081
H21 0.112 -2.657 -1.973
H22 -1.549 -2.303 -2.479
H23 -0.828 -2.671 0.352
H24 -2.097 -1.541 -0.163

0.386 eV higher:
atom x y z
O1 2.452 1.180 -0.579
N2 1.399 1.847 -0.575
O3 1.010 2.537 -1.497
C4 0.486 1.717 0.621
C5 1.088 1.096 1.877
C6 -0.257 0.338 2.070
C7 -0.565 0.552 0.572
C8 -0.104 -0.588 -0.293
C9 -0.316 -0.522 -1.867
C10 -0.749 -2.043 -1.810
C11 -1.063 -1.869 -0.287
H12 0.009 2.687 0.750
H13 1.925 0.422 1.671
H14 1.338 1.816 2.696
H15 -0.199 -0.706 2.363
H16 -0.944 0.852 2.738
H17 -1.526 0.880 0.308
H18 0.932 -0.937 -0.073
H19 0.490 -0.253 -2.459
H20 -1.136 0.153 -2.046
H21 0.150 -2.603 -1.961
H22 -1.550 -2.296 -2.507
H23 -0.842 -2.648 0.357
H24 -2.112 -1.525 -0.155

## C[S@@](=O)C/C=N\O

Relaxed:
atom x y z
C1 -1.688 -0.300 0.296
S2 -0.938 -0.835 -1.244
O3 -1.209 0.220 -2.247
C4 0.801 -0.635 -0.730
C5 1.104 0.773 -0.358
N6 1.306 1.221 0.820
O7 1.222 0.204 1.786
H8 -1.367 0.716 0.519
H9 -1.400 -0.982 1.093
H10 -2.761 -0.331 0.134
H11 0.994 -1.331 0.082
H12 1.367 -0.926 -1.614
H13 1.132 1.529 -1.131
H14 1.437 0.677 2.592

6.060 eV higher:
atom x y z
C1 -1.686 -0.228 0.343
S2 -0.931 -0.798 -1.208
O3 -1.139 0.092 -2.292
C4 0.893 -0.641 -0.733
C5 1.005 0.928 -0.465
N6 1.224 1.384 0.753
O7 1.096 0.209 1.628
H8 -1.606 0.670 0.522
H9 -1.487 -1.008 1.185
H10 -2.675 -0.446 0.060
H11 0.973 -1.339 0.091
H12 1.382 -0.950 -1.628
H13 1.232 1.339 -1.084
H14 1.481 0.675 2.715